## Enthalpies of isomers, computed (gas phase, 298.15 K)

### C8H11NO2 (±0.009 eV)

| isomer | relative enthalpy (eV) |
| --- | --- |
| C=C[C@H](N/C=C\C=O)[C@H]1CO1 | 0.000 |
| C=C[C@H](N/C=C\C=O)[C@@H]1CO1 | 0.044 |
| C=C[C@H](N/C=C/C=O)[C@@H]1CO1 | 0.142 |
| C=C[C@H](N/C=C/C=O)[C@H]1CO1 | 0.176 |

### C10H17O2P (±0.01 eV)

| isomer | relative enthalpy (eV) |
| --- | --- |
| CC(=O)C[C@H]1CC[C@H](P(C)C)C1=O | 0.000 |
| CC(=O)C[C@H]1CC[C@@H](P(C)C)C1=O | 0.002 |

### C10H14O (±0.009 eV)

| isomer | relative enthalpy (eV) |
| --- | --- |
| C=C/C=C(\CC)C(=O)CC=C | 0.000 |
| C=C/C=C(/CC)C(=O)CC=C | 0.131 |

### C14H21N3O3 (±0.013 eV)

| isomer | relative enthalpy (eV) |
| --- | --- |
| CN(C)c1nc(/C=N\O)ccc1OC[C@H]1CCCOC1 | 0.000 |
| CN(C)c1nc(/C=N/O)ccc1OC[C@H]1CCCOC1 | 0.009 |

### C5H8N2O4 (±0.009 eV)

| isomer | relative enthalpy (eV) |
| --- | --- |
| O=C(C[N+](=O)[O-])/N=C/CCO | 0.000 |
| O=C(C[N+](=O)[O-])/N=C\CCO | 0.016 |

### C15H19N3 (±0.03 eV)

| isomer | relative enthalpy (eV) |
| --- | --- |
| C[C@H](c1ccnc2cccnc12)[C@H]1CCCCN1 | 0.000 |
| CC(C)(C)[C@H](Nc1ccncc1)c1ccccn1 | 0.132 |
| c1ccc2nc(CC3CCCCCC3)nnc2c1 | 0.965 |